Bonds broken and formed, calculated (isolated molecules, 298.15 K, bond dissociation enthalpies in kJ/mol, from a machine-learned potential, ±2 kJ/mol):

O=CN1CCC(C(=O)O)CC1 + bromine, BrBr -> O=C(O)Br + O=CN1CCC(Br)CC1
Broken: C-C in O=CN1CCC(C(=O)O)CC1 382.8, Br-Br in bromine, BrBr 192.5
Formed: C-Br in O=C(O)Br 287.7, C-Br in O=CN1CCC(Br)CC1 299.1
ΔH = 575.3 - 586.8 = -11.5 kJ/mol